Geometry and vibrations, calculated (isolated molecules, Å, at the energy minimum):

O[C@@]1(/N=N/c2nnon2)CC[C@@H](F)C1, C6H8FN5O2:

Frequencies (harmonic, cm-1): 22, 32, 51, 104, 110, 180, 259, 290, 300, 340, 388, 420, 436, 495, 523, 545, 611, 645, 663, 712, 754, 784, 833, 856, 892, 922, 956, 964, 981, 1010, 1040, 1048, 1093, 1108, 1137, 1152, 1209, 1244, 1264, 1302, 1320, 1339, 1353, 1363, 1390, 1414, 1465, 1481, 1485, 1496, 1564, 1581, 3066, 3077, 3079, 3110, 3129, 3137, 3147, 3712
Zero-point energy: 421.0 kJ/mol
Entropy at 298.15 K (vibrations below 60 cm^-1 counted as 60): 460.2 J/(mol K)
Rotational constants (GHz): 2.020, 0.313, 0.293

22
O[C@@]1(/N=N/c2nnon2)CC[C@@H](F)C1
C -0.6097 -0.8527 -2.3384
H 0.9738 0.6140 -2.4443
H -2.0663 0.6401 0.3027
C -0.0492 0.7379 -0.5457
C -1.5683 0.5301 -0.6585
H -1.9374 1.2991 -1.3350
C -1.7012 -0.8532 -1.2830
H -1.4814 -1.6263 -0.5458
N 1.6177 -1.3680 4.1327
H 1.3318 -0.7479 -1.3734
H -2.6777 -1.0505 -1.7187
N 0.9610 0.7787 1.4810
N 0.3558 0.0388 0.6867
N 1.1253 -1.1915 2.9993
N 1.9771 0.7745 3.5984
C 0.5483 -0.0765 -1.7211
F -1.0751 -0.1445 -3.4492
O 0.3193 2.0774 -0.5741
C 1.3435 0.1307 2.6636
O 2.1746 -0.1406 4.5600
H 0.7717 2.2725 0.2579
H -0.3336 -1.8421 -2.6951

O[C@@]1(OC(F)(F)F)OCC[C@@]23S[C@@H]2CCC[C@@H]13, C10H13F3O3S:

Frequencies (harmonic, cm-1): 36, 58, 75, 106, 128, 144, 199, 212, 243, 286, 321, 324, 347, 354, 369, 400, 422, 456, 459, 521, 524, 562, 579, 599, 637, 646, 688, 694, 750, 769, 831, 859, 876, 902, 918, 935, 986, 995, 1028, 1056, 1076, 1079, 1084, 1109, 1132, 1142, 1156, 1192, 1197, 1207, 1228, 1248, 1258, 1267, 1291, 1301, 1315, 1336, 1359, 1371, 1377, 1389, 1397, 1406, 1425, 1460, 1474, 1486, 1496, 1507, 1530, 3021, 3043, 3051, 3055, 3061, 3078, 3084, 3099, 3114, 3117, 3122, 3133, 3809
Zero-point energy: 612.3 kJ/mol
Entropy at 298.15 K (vibrations below 60 cm^-1 counted as 60): 507.4 J/(mol K)
Rotational constants (GHz): 0.870, 0.283, 0.250

30
O[C@@]1(OC(F)(F)F)OCC[C@@]23S[C@@H]2CCC[C@@H]13
H 1.4290 1.9423 1.9850
C 0.3728 0.1548 2.4963
H 1.6057 2.8276 -0.4135
H 0.9587 -0.0832 3.3803
H -1.5620 0.1662 0.1651
C -1.0503 -3.3519 0.9323
C -0.0322 -1.2017 0.5526
H 0.2265 3.1268 -2.5754
H 0.4614 -0.5234 -1.9825
C -0.5098 -0.1258 -1.6832
C -0.5296 0.0511 -0.1642
O -0.0174 -1.1103 1.9340
H 1.3143 1.7465 -2.5891
C 0.4058 2.1483 -2.1294
H -1.6876 1.6426 -2.0674
F -1.7400 -3.2330 2.0601
H -0.8325 1.0248 -3.4730
S -0.6977 2.8324 0.4249
O 1.2138 -1.5473 0.0571
H 1.5518 -2.2613 0.6072
C 1.1479 1.0020 1.5137
C 0.2672 1.2745 0.3150
F 0.1625 -3.8287 1.2585
C -0.7496 1.1956 -2.4001
H -0.5320 0.6827 2.8050
C 0.6823 2.3120 -0.6551
O -0.9951 -2.2146 0.2200
H 2.0521 0.4797 1.1990
F -1.6548 -4.2654 0.1864
H -1.2614 -0.8634 -1.9594

O[C@@]1(OC(F)(F)F)OCC[C@]23S[C@@H]2CCC[C@H]13, C10H13F3O3S:

Frequencies (harmonic, cm-1): 54, 58, 93, 117, 164, 179, 203, 218, 266, 278, 311, 327, 344, 376, 398, 410, 434, 468, 498, 526, 534, 546, 568, 624, 642, 645, 690, 704, 769, 796, 818, 839, 872, 893, 913, 942, 946, 996, 1017, 1048, 1062, 1096, 1099, 1107, 1117, 1134, 1154, 1158, 1198, 1214, 1220, 1242, 1259, 1266, 1284, 1295, 1310, 1314, 1322, 1344, 1366, 1370, 1389, 1414, 1427, 1453, 1478, 1492, 1511, 1516, 1519, 3041, 3050, 3058, 3072, 3075, 3086, 3091, 3096, 3118, 3125, 3132, 3138, 3809
Zero-point energy: 613.3 kJ/mol
Entropy at 298.15 K (vibrations below 60 cm^-1 counted as 60): 498.6 J/(mol K)
Rotational constants (GHz): 0.886, 0.281, 0.255

30
O[C@@]1(OC(F)(F)F)OCC[C@]23S[C@@H]2CCC[C@H]13
C 2.2478 0.1013 1.2970
H -2.8182 0.0573 0.1940
H -2.5411 1.8080 0.3040
O 0.1062 -0.0344 -2.4836
C -0.3973 0.6665 -3.5138
H 0.9060 0.6561 2.9819
H -2.2384 -1.0244 -2.2117
H 2.9824 -0.6991 1.1914
C -2.0569 0.8394 0.2234
F -0.3743 1.9791 -3.3169
C -0.4145 -0.7508 1.1148
H 1.1827 -2.0536 1.6247
C 0.2480 -0.7741 -0.2429
H -0.3547 1.4100 1.3617
O -1.5861 -1.3363 -1.5761
F -1.6644 0.3325 -3.8076
H 2.1629 0.0454 -0.8581
H -1.6028 0.6010 2.3119
C 1.4543 0.2014 -0.0464
C 0.5612 -1.2897 2.0842
H 0.5807 -1.7786 -0.5007
O -1.3573 0.8819 -1.0287
F 0.3464 0.4061 -4.5782
H 1.0790 1.2162 -0.1711
S -1.0892 -2.0410 2.2130
C 1.4559 -0.2061 2.6116
C -0.7022 -0.3051 -1.3343
C -1.0819 0.5972 1.3573
H 2.8159 1.0248 1.4138
H 2.1498 -0.5307 3.3852

O[C@@]1(S)CC[C@H](CN[C@H]2CCCNC2)C1, C11H22N2OS:

Frequencies (harmonic, cm-1): 16, 29, 47, 70, 120, 142, 164, 205, 220, 237, 258, 277, 308, 341, 361, 384, 402, 416, 451, 456, 466, 476, 492, 592, 669, 748, 757, 775, 818, 832, 851, 870, 873, 890, 901, 928, 947, 964, 976, 988, 1004, 1025, 1056, 1067, 1090, 1099, 1117, 1132, 1147, 1150, 1161, 1173, 1182, 1216, 1233, 1248, 1258, 1267, 1287, 1303, 1314, 1328, 1336, 1340, 1345, 1345, 1374, 1376, 1381, 1384, 1389, 1397, 1415, 1477, 1479, 1488, 1488, 1489, 1496, 1502, 1504, 1508, 1517, 2703, 2960, 2994, 2999, 3011, 3016, 3021, 3022, 3050, 3050, 3061, 3068, 3070, 3076, 3089, 3098, 3099, 3117, 3133, 3488, 3509, 3812
Zero-point energy: 867.6 kJ/mol
Entropy at 298.15 K (vibrations below 60 cm^-1 counted as 60): 525.1 J/(mol K)
Rotational constants (GHz): 1.352, 0.182, 0.171

37
O[C@@]1(S)CC[C@H](CN[C@H]2CCCNC2)C1
H 0.7647 1.2746 -0.3105
H 4.9478 0.3271 -0.5874
C -3.0241 -0.0476 -1.1735
H 5.6255 -1.1833 0.0005
H -1.7732 1.6895 1.4382
H -3.9903 -1.1823 0.4156
H 2.3550 0.3798 2.0260
C -1.7928 0.5997 -0.4865
H -1.6043 1.5743 -0.9412
H -0.3391 -0.4174 -1.6925
C 2.4472 -0.6567 -1.2574
C -0.5402 -0.2476 -0.6255
O -4.0328 2.1674 0.4124
H 4.2581 -1.5133 -2.0824
H -5.1074 -0.1128 -0.4352
H -3.3979 0.5967 -1.9660
C 3.7746 -1.3948 -1.1106
H 3.9693 -1.2670 1.6422
H 2.9746 1.2858 0.6529
C -3.7217 0.8850 0.9259
H -0.7234 -1.2300 -0.1768
H 1.7721 -1.2070 -1.9143
S -4.5733 0.5832 2.5063
C 2.7959 0.2742 1.0358
H 1.5493 -1.3939 0.5474
H 2.6253 0.3200 -1.7234
H 3.5923 -2.4000 -0.7181
N 0.5717 0.3612 0.0868
C 1.8006 -0.4206 0.1087
H -4.0183 1.6172 3.1493
C -4.0840 -0.2119 -0.0742
H -2.7709 -1.0072 -1.6254
H -1.9141 -0.0639 1.5736
C -2.2053 0.8032 0.9803
C 4.6913 -0.6432 -0.1517
N 4.0879 -0.3889 1.1515
H -4.9903 2.2505 0.3991

O[C@@]1(S)CC[C@H]1C#Cc1ccnnc1S[C@@H]1O[C@H](Br)[C@@H]1SCCl, C14H14BrClN2O2S3:

Frequencies (harmonic, cm-1): 10, 19, 26, 29, 37, 48, 55, 74, 81, 96, 109, 122, 137, 164, 187, 193, 212, 238, 265, 284, 302, 304, 316, 336, 340, 372, 394, 408, 424, 435, 450, 473, 491, 514, 556, 580, 595, 606, 679, 698, 699, 723, 764, 767, 773, 828, 839, 869, 879, 881, 895, 916, 936, 966, 969, 985, 986, 1008, 1018, 1041, 1066, 1079, 1087, 1095, 1126, 1152, 1158, 1166, 1186, 1187, 1226, 1238, 1249, 1254, 1255, 1264, 1280, 1281, 1294, 1302, 1310, 1352, 1359, 1376, 1436, 1457, 1475, 1498, 1566, 1606, 2288, 2680, 3085, 3090, 3094, 3095, 3096, 3142, 3151, 3158, 3163, 3169, 3199, 3216, 3731
Zero-point energy: 682.7 kJ/mol
Entropy at 298.15 K (vibrations below 60 cm^-1 counted as 60): 698.2 J/(mol K)
Rotational constants (GHz): 0.170, 0.155, 0.110

37
O[C@@]1(S)CC[C@H]1C#Cc1ccnnc1S[C@@H]1O[C@H](Br)[C@@H]1SCCl
C -2.1276 -0.0943 3.6229
H -2.3741 3.7013 -0.4559
S -1.2091 -3.2360 1.7790
H 3.2880 -2.3921 -2.5169
N -0.4195 1.8068 -3.1497
C -2.1893 0.3233 1.0557
C -2.3093 -0.5916 2.1666
H -2.0050 -2.1845 4.2934
N -0.6252 3.1189 -3.2772
H -0.4549 -1.3297 4.5307
H -1.4779 0.7755 3.6583
Br 1.9800 -2.9844 -0.5132
C 3.6833 0.2999 0.1205
C 2.3606 -1.9811 -2.1341
S -0.6142 -0.5830 -1.9947
H -1.0763 -2.9021 0.4872
O 0.1337 -0.9238 2.1408
C -1.9815 1.0407 0.1035
Cl 4.8847 1.1923 -0.8564
H -3.0377 0.0935 4.1846
H 3.0168 0.0430 -2.6087
S 2.0068 0.4086 -0.4882
O 1.3072 -2.0486 -3.0743
H 4.0081 -0.7351 0.1643
C -1.8361 3.1381 -1.2039
C 0.9628 -0.6664 -2.8905
C -1.6032 1.7858 -1.0450
H -3.2135 -1.1920 2.0782
C -1.3274 3.7537 -2.3450
C -0.8909 1.1584 -2.0932
H -1.4713 4.8096 -2.5229
C -1.0858 -1.5444 2.4164
H 0.8878 -0.1129 -3.8191
H 0.2538 -0.8343 1.1863
C 2.2281 -0.4463 -2.0394
H 3.6800 0.7301 1.1167
C -1.3522 -1.3968 3.9233

O[C@@]1(S)CCCCSCO1, C6H12O2S2:

Frequencies (harmonic, cm-1): 93, 133, 170, 205, 244, 263, 279, 294, 304, 368, 385, 433, 459, 479, 501, 582, 668, 706, 730, 751, 806, 867, 899, 916, 964, 988, 1038, 1062, 1068, 1094, 1108, 1134, 1192, 1216, 1263, 1290, 1308, 1322, 1346, 1351, 1381, 1392, 1414, 1468, 1470, 1489, 1501, 1508, 2707, 3024, 3053, 3064, 3066, 3067, 3079, 3101, 3109, 3114, 3133, 3796
Zero-point energy: 473.8 kJ/mol
Entropy at 298.15 K (vibrations below 60 cm^-1 counted as 60): 414.9 J/(mol K)
Rotational constants (GHz): 1.621, 0.709, 0.608

22
O[C@@]1(S)CCCCSCO1
H 1.7907 -0.8723 -0.7139
H 0.4562 3.4333 0.9435
H -0.0076 0.4390 -1.3013
C -0.2789 1.0047 -0.4087
C -0.8302 -1.9499 -0.7215
C 1.0057 1.2245 0.3745
C -1.3655 0.2918 0.4010
C -1.9062 -0.9599 -0.2816
O 1.4485 0.0957 1.0914
S 0.8004 2.4203 1.7471
O 1.9598 1.6518 -0.5488
H 2.5577 -1.5437 0.7351
H -0.6106 1.9777 -0.7670
H -0.9544 0.0060 1.3689
H -0.2864 -1.5990 -1.5983
H -1.2901 -2.8970 -1.0016
H -2.4897 -0.6888 -1.1663
H -2.5883 -1.4632 0.4050
H 2.7361 1.9256 -0.0493
S 0.3945 -2.3763 0.5432
H -2.1903 0.9732 0.6053
C 1.6489 -1.0935 0.3435